## Tautomeric equilibria (calculated, isolated molecules, 298.15 K, ±1.9 kJ/mol)

tautomer A,tautomer B,ΔH (A to B) (kJ/mol),ΔG (A to B) (kJ/mol),B at equilibrium (%)
CC(=O)N=C1C=CN=C(O)C1,CC(=O)Nc1cc[nH]c(=O)c1,-107.8,-107.4,>99
C=C(O)N=C1C=CNC(=O)C1,CC(=O)Nc1cc[nH]c(=O)c1,-132.6,-135.6,>99
C=C(O)NC1=CC=NC(=O)C1,CC(=O)Nc1cc[nH]c(=O)c1,-177.0,-177.7,>99
CC(O)=NC1=CC=NC(=O)C1,CC(=O)Nc1cc[nH]c(=O)c1,-130.6,-131.0,>99
NC(S)=CC(F)F,NC(=S)CC(F)F,-59.5,-58.0,>99
N=C(S)CC(F)F,NC(=S)CC(F)F,-39.6,-38.1,>99
Cc1cccc(S(=O)(=O)NC=C(N)O)c1,Cc1cccc(S(=O)(=O)NCC(N)=O)c1,-97.2,-97.7,>99
Cc1cccc(S(=O)(=O)NCC(=N)O)c1,Cc1cccc(S(=O)(=O)NCC(N)=O)c1,-53.9,-55.1,>99
N=c1cc(C2CC2)[nH][nH]1,Nc1cc(C2CC2)n[nH]1,-75.7,-78.6,>99
N=C1CC(C2CC2)=NN1,Nc1cc(C2CC2)n[nH]1,-47.7,-48.6,>99
Nc1cc(C2CC2)[nH]n1,Nc1cc(C2CC2)n[nH]1,7.5,6.4,7
NC1=NN=C(C2CC2)C1,Nc1cc(C2CC2)n[nH]1,-46.0,-47.6,>99